Heats of reaction, computed (isolated molecules, 298.15 K, ±0.03 eV)

| reaction | heat of reaction (eV) |
| --- | --- |
| CN(C)C1CC(=O)N([N+](=O)[O-])C1 + chlorine, ClCl -> CN(CCl)C1CC(=O)N([N+](=O)[O-])C1 + hydrogen chloride, Cl | -1.435 |
| CN(C)C1CC(=O)N([N+](=O)[O-])C1 + chlorine, ClCl -> CN(C)C1CN([N+](=O)[O-])C(=O)C1Cl + hydrogen chloride, Cl | -1.062 |
| CN(C)C1CNC(=O)C1 + chlorine, ClCl -> CN(C)C1CNC(=O)C1Cl + hydrogen chloride, Cl | -1.126 |
| CN(C)C1CNC(=O)C1 + chlorine, ClCl -> CN(C)C1(Cl)CNC(=O)C1 + hydrogen chloride, Cl | -1.531 |
| CN(C)N1CC(Br)CC1=O + ammonia, N -> CN(C)N1CC(N)CC1=O + hydrogen bromide, Br | 0.152 |
| CN(C)N1CC(Br)CC1=O + hydrogen chloride, Cl -> CN(C)N1CC(Cl)CC1=O + hydrogen bromide, Br | 0.078 |